Calculated electron affinities of radicals (gas phase, 298.15 K, ±0.7 kcal/mol)

radical	anion	electron affinity (kcal/mol)
CC(C)[N]Cn1c(NN)ccc1C(O)c1ncncn1	CC(C)[N-]Cn1c(NN)ccc1C(O)c1ncncn1	45.1
CC(C)NCn1c([N]N)ccc1C(O)c1ncncn1	CC(C)NCn1c([N-]N)ccc1C(O)c1ncncn1	32.3
CC(C)NCn1c(N[NH])ccc1C(O)c1ncncn1	CC(C)NCn1c(N[NH-])ccc1C(O)c1ncncn1	17.1
CC(C)NCn1c(NN)ccc1C([O])c1ncncn1	CC(C)NCn1c(NN)ccc1C([O-])c1ncncn1	71.0
CC(C)[N]Cn1cc(N)nn1	CC(C)[N-]Cn1cc(N)nn1	42.5
CC(C)NCn1cc([NH])nn1	CC(C)NCn1cc([NH-])nn1	34.3